# Calculated reaction thermochemistry (isolated molecules, 298.15 K, ±0.016 to 0.03 eV)

reaction	heat of reaction (eV)
OCCSSCc1ccco1 = O=CCSSCc1ccco1 + [H][H] (hydrogen)	0.827
OCCSSCc1ccco1 + C (methane) = CCSSCc1ccco1 + CO (methanol)	0.258
OCCSSCc1ccco1 + ClCl (chlorine) = OC(Cl)CSSCc1ccco1 + Cl (hydrogen chloride)	-1.427
OCCSSCc1ccco1 + ClCl (chlorine) = OCCSSCc1occc1Cl + Cl (hydrogen chloride)	-1.158
OCCSSCc1ccco1 + ClCl (chlorine) = OCCSSC(Cl)c1ccco1 + Cl (hydrogen chloride)	-1.143
OCCSSCc1ccco1 + C (methane) = CCO (ethanol) + CSSCc1ccco1	0.188
OCCSSCc1ccco1 + O[N+](=O)[O-] (nitric acid) = O=[N+]([O-])c1ccc(CSSCCO)o1 + O (water)	-1.128
OCCSSCc1ccco1 + O[N+](=O)[O-] (nitric acid) = O=[N+]([O-])c1coc(CSSCCO)c1 + O (water)	-1.191
OCCSSCc1cccs1 + C (methane) = CCO (ethanol) + CSSCc1cccs1	0.200
OCCSSCc1cccs1 + ClCl (chlorine) = OCC(Cl)SSCc1cccs1 + Cl (hydrogen chloride)	-1.232
OCCSSCc1cccs1 + O[N+](=O)[O-] (nitric acid) = O=[N+]([O-])c1csc(CSSCCO)c1 + O (water)	-1.197
OCCSSCc1cccs1 + ClCl (chlorine) = OCCSSCc1cc(Cl)cs1 + Cl (hydrogen chloride)	-1.150
OCCSSCc1cccs1 + ClCl (chlorine) = OCCSSCc1sccc1Cl + Cl (hydrogen chloride)	-1.252
OCCSSCc1cccs1 = O=CCSSCc1cccs1 + [H][H] (hydrogen)	0.828
OCCSSCc1cccs1 = C=CSSCc1cccs1 + O (water)	0.445
OCCSSCc1cccs1 + [H][H] (hydrogen) = OCCS + SCc1cccs1	-0.108
C=CCC[N+](=O)[O-] + C=CC=C (1,3-butadiene) = O=[N+]([O-])CCC1CC=CCC1	-1.740
C=CCC[N+](=O)[O-] + [H][H] (hydrogen) = CCCC[N+](=O)[O-]	-1.332
C=CCC[N+](=O)[O-] + C (methane) = C=CCC (1-butene) + C[N+](=O)[O-] (nitromethane)	0.208
C=CCC[N+](=O)[O-] + O (water) = O=[N+]([O-])CCCCO	-0.417
C=CCC[N+](=O)[O-] + ClCl (chlorine) = C=CC(Cl)C[N+](=O)[O-] + Cl (hydrogen chloride)	-1.210
C=CCC[N+](=O)[O-] + Cl (hydrogen chloride) = O=[N+]([O-])CCCCCl	-0.672
C=CCC[N+](=O)[O-] + ClCl (chlorine) = C=CCC(Cl)[N+](=O)[O-] + Cl (hydrogen chloride)	-1.096
C=CCC[N+](=O)[O-] + 3 [H][H] (hydrogen) = C=CCCN + 2 O (water)	-4.463
CC(C)(C)C[N+](=O)[O-] + ClCl (chlorine) = CC(C)(C)C(Cl)[N+](=O)[O-] + Cl (hydrogen chloride)	-1.077
CC(C)(C)C[N+](=O)[O-] + C (methane) = CC(C)(C)C (neopentane) + C[N+](=O)[O-] (nitromethane)	0.187
CC(C)(C)C[N+](=O)[O-] + 3 [H][H] (hydrogen) = CC(C)(C)CN + 2 O (water)	-4.435
CC(C)(C)C[N+](=O)[O-] + ClCl (chlorine) = CC(C)(CCl)C[N+](=O)[O-] + Cl (hydrogen chloride)	-1.223
CC(C)C[N+](=O)[O-] + ClCl (chlorine) = CC(CCl)C[N+](=O)[O-] + Cl (hydrogen chloride)	-1.201
CC(C)C[N+](=O)[O-] + ClCl (chlorine) = CC(C)(Cl)C[N+](=O)[O-] + Cl (hydrogen chloride)	-1.313
CC(C)C[N+](=O)[O-] + C (methane) = CCC (propane) + CC[N+](=O)[O-]	0.215
CC(C)C[N+](=O)[O-] + 3 [H][H] (hydrogen) = CC(C)CN + 2 O (water)	-4.408
CS(=O)(=O)C[N+](=O)[O-] + ClCl (chlorine) = CS(=O)(=O)C(Cl)[N+](=O)[O-] + Cl (hydrogen chloride)	-0.938
CS(=O)(=O)C[N+](=O)[O-] + 3 [H][H] (hydrogen) = CS(=O)(=O)CN + 2 O (water)	-4.906
CS(=O)(=O)C[N+](=O)[O-] + ClCl (chlorine) = O=[N+]([O-])CS(=O)(=O)CCl + Cl (hydrogen chloride)	-0.976
C[N+](=O)[O-] (nitromethane) + 3 [H][H] (hydrogen) = CN (methylamine) + 2 O (water)	-4.447
C[N+](=O)[O-] (nitromethane) + ClCl (chlorine) = O=[N+]([O-])CCl + Cl (hydrogen chloride)	-0.925
Cc1ccc(C[N+](=O)[O-])cc1 + 3 [H][H] (hydrogen) = Cc1ccc(CN)cc1 + 2 O (water)	-4.470
Cc1ccc(C[N+](=O)[O-])cc1 + ClCl (chlorine) = Cc1ccc(C(Cl)[N+](=O)[O-])cc1 + Cl (hydrogen chloride)	-1.058
Cc1ccc(C[N+](=O)[O-])cc1 + O[N+](=O)[O-] (nitric acid) = Cc1ccc(C[N+](=O)[O-])cc1[N+](=O)[O-] + O (water)	-1.182
Cc1ccc(C[N+](=O)[O-])cc1 + C (methane) = C[N+](=O)[O-] (nitromethane) + Cc1ccc(C)cc1	0.153
Cc1ccc(C[N+](=O)[O-])cc1 + O[N+](=O)[O-] (nitric acid) = Cc1ccc(C[N+](=O)[O-])c([N+](=O)[O-])c1 + O (water)	-1.180
Cc1ccc(C[N+](=O)[O-])cc1 + ClCl (chlorine) = Cc1ccc(C[N+](=O)[O-])c(Cl)c1 + Cl (hydrogen chloride)	-1.256
Cc1ccc(C[N+](=O)[O-])cc1 + ClCl (chlorine) = O=[N+]([O-])Cc1ccc(CCl)cc1 + Cl (hydrogen chloride)	-1.157
Cc1ccc(C[N+](=O)[O-])cc1 + ClCl (chlorine) = Cc1ccc(C[N+](=O)[O-])cc1Cl + Cl (hydrogen chloride)	-1.283
Nc1ccc(C[N+](=O)[O-])cc1 + 3 [H][H] (hydrogen) = NCc1ccc(N)cc1 + 2 O (water)	-4.436
Nc1ccc(C[N+](=O)[O-])cc1 + C (methane) = C[N+](=O)[O-] (nitromethane) + Cc1ccc(N)cc1	0.198
Nc1ccc(C[N+](=O)[O-])cc1 + ClCl (chlorine) = Nc1ccc(C[N+](=O)[O-])c(Cl)c1 + Cl (hydrogen chloride)	-1.226
Nc1ccc(C[N+](=O)[O-])cc1 + O[N+](=O)[O-] (nitric acid) = Nc1ccc(C[N+](=O)[O-])cc1[N+](=O)[O-] + O (water)	-1.348
Nc1ccc(C[N+](=O)[O-])cc1 + ClCl (chlorine) = Nc1ccc(C(Cl)[N+](=O)[O-])cc1 + Cl (hydrogen chloride)	-1.070
Nc1ccc(C[N+](=O)[O-])cc1 + O[N+](=O)[O-] (nitric acid) = Nc1ccc(C[N+](=O)[O-])c([N+](=O)[O-])c1 + O (water)	-1.184
Nc1ccc(C[N+](=O)[O-])cc1 + ClCl (chlorine) = Nc1ccc(C[N+](=O)[O-])cc1Cl + Cl (hydrogen chloride)	-1.298
O=[N+]([O-])CB(O)O + ClCl (chlorine) = O=[N+]([O-])C(Cl)B(O)O + Cl (hydrogen chloride)	-0.921
O=[N+]([O-])CB(O)O + 3 [H][H] (hydrogen) = NCB(O)O + 2 O (water)	-4.380
O=[N+]([O-])CBr + Cl (hydrogen chloride) = O=[N+]([O-])CCl + Br (hydrogen bromide)	0.091
O=[N+]([O-])CBr + N (ammonia) = NC[N+](=O)[O-] + Br (hydrogen bromide)	-0.238
O=[N+]([O-])CBr + ClCl (chlorine) = O=[N+]([O-])C(Cl)Br + Cl (hydrogen chloride)	-0.963
O=[N+]([O-])CBr + 3 [H][H] (hydrogen) = NCBr + 2 O (water)	-5.014
O=[N+]([O-])CC(F)(F)F + C (methane) = CC[N+](=O)[O-] + FC(F)F (fluoroform)	-0.032
O=[N+]([O-])CC(F)(F)F + ClCl (chlorine) = O=[N+]([O-])C(Cl)C(F)(F)F + Cl (hydrogen chloride)	-0.886
O=[N+]([O-])CC(F)(F)F + C (methane) = CC(F)(F)F + C[N+](=O)[O-] (nitromethane)	-0.301
O=[N+]([O-])CC(F)(F)F + 3 [H][H] (hydrogen) = NCC(F)(F)F + 2 O (water)	-4.912